**Calculated deprotonation enthalpies (isolated molecules, 298.15 K, machine-learned potential, ±0.6 kcal/mol)**

**C=Cc1cccc(C(=O)NCC(=O)OC)c1**

ion formed: atom | deprotonation enthalpy (kcal/mol)
C=Cc1cccc(C(=O)[N-]CC(=O)OC)c1: N | 347.9
C=Cc1cccc(C(=O)N[CH-]C(=O)OC)c1: C | 355.7

**C=Cc1cccc(C(=O)NCC(C)(C)C)c1**

C=Cc1cccc(C(=O)[N-]CC(C)(C)C)c1: N | 350.2

**C=Cc1cccc(C(=O)NCC(F)(F)F)c1**

C=Cc1cccc(C(=O)[N-]CC(F)(F)F)c1: N | 340.0